# Computed geometry (isolated molecules, Å, at the energy minimum)

## C/C=C(/O)CN, C4H9NO

Rotational constants (GHz): 5.847, 2.409, 1.816

15
C/C=C(/O)CN
H 1.155 -0.836 0.283
C -0.729 0.145 -0.027
C -0.356 1.070 -0.914
N -0.204 -1.190 1.913
H -1.963 -0.398 1.270
H 0.269 -0.492 2.472
H -0.206 -1.911 -0.028
H 1.407 2.152 -1.470
C 0.970 1.162 -1.603
H 1.686 0.431 -1.235
H -1.103 1.808 -1.180
H 0.864 1.003 -2.677
C 0.099 -1.000 0.490
H 0.110 -2.095 2.231
O -2.000 0.153 0.474

## C/C=C(\O)CN, C4H9NO

Rotational constants (GHz): 8.329, 2.057, 1.771

15
C/C=C(\O)CN
H -2.923 -0.945 -0.787
H 1.039 -0.867 1.459
H 0.779 1.806 -0.487
H 2.061 0.591 -0.492
H 0.820 1.675 1.910
H 2.396 1.679 1.493
N 1.539 1.151 1.428
C -0.921 -0.177 -0.833
H -1.863 -1.772 -1.915
C 0.140 -0.174 -0.024
O 0.415 -1.220 0.808
H -1.050 0.687 -1.471
C -1.902 -1.300 -0.932
H -1.692 -2.059 -0.184
C 1.162 0.924 0.029

## C/C=C(/O)COC(F)(F)F, C5H7F3O2

Rotational constants (GHz): 2.522, 0.675, 0.597

17
C/C=C(/O)COC(F)(F)F
H 2.235 2.434 0.880
F 0.456 -2.281 -2.099
C -0.427 -2.494 -1.120
O -1.356 0.030 1.735
C 0.301 1.580 1.172
H 0.512 0.032 -1.028
H -1.266 -0.090 -0.997
H 0.087 2.021 2.138
C -0.348 -0.248 -0.430
H 0.957 3.244 -0.006
H 1.575 1.700 -0.575
C 1.317 2.267 0.317
H -1.461 -0.915 1.589
F -1.642 -2.392 -1.671
F -0.276 -3.728 -0.678
C -0.405 0.493 0.863
O -0.259 -1.653 -0.091

## C/C=C(\O)COC(F)(F)F, C5H7F3O2

Rotational constants (GHz): 3.357, 0.581, 0.554

17
C/C=C(\O)COC(F)(F)F
H -1.590 0.183 0.823
H 0.544 1.789 0.418
C -0.278 -0.215 2.962
F -0.698 -1.474 3.116
H -0.151 -1.471 -1.689
C -0.630 -0.300 0.638
C 0.749 0.111 -2.968
H 1.068 1.141 -2.831
O 0.249 0.002 1.750
C 0.019 0.258 -0.580
H 0.016 0.081 -3.775
H -0.759 -1.375 0.555
F 0.646 0.035 3.869
O 0.363 1.580 -0.503
C 0.176 -0.440 -1.704
H 1.607 -0.479 -3.290
F -1.331 0.573 3.209

## CC/C(O)=C/B(O)O, C4H9BO3

Rotational constants (GHz): 4.577, 1.036, 0.899

17
CC/C(O)=C/B(O)O
H -0.308 -3.547 -0.848
C -0.159 -0.920 -0.492
C -1.168 2.182 0.903
C 0.128 0.379 -0.250
B 0.832 -2.070 -0.274
H 1.903 0.051 0.328
O 0.574 -3.392 -0.514
C -0.830 1.512 -0.428
O 2.090 -1.772 0.206
H -0.369 2.242 -1.096
H -1.161 -1.112 -0.854
O 1.320 0.815 0.205
H -1.640 1.470 1.580
H 2.639 -2.551 0.312
H -1.853 3.014 0.750
H -0.268 2.560 1.380
H -1.731 1.138 -0.910

## CC/C(O)=C\Br, C4H7BrO

Rotational constants (GHz): 4.142, 1.191, 0.976

13
CC/C(O)=C\Br
C 0.774 1.646 0.291
O 1.763 -0.492 0.232
H -0.544 -1.938 0.708
Br -0.628 2.852 -0.049
H -1.968 -1.751 -0.317
C -1.185 -1.212 0.213
C -0.378 -0.350 -0.757
C 0.733 0.359 -0.061
H 2.438 -0.018 0.725
H 1.609 2.089 0.812
H 0.064 -0.976 -1.533
H -1.654 -0.591 0.975
H -1.023 0.381 -1.240